Calculated bond lengths and angles (gas phase, atoms numbered as in the SMILES, hydrogens last)

N[C@@]1(Cl)CC[C@@H]1OC(F)(F)F:

bond: length (Å)
N1-C2: 1.412
C2-Cl3: 1.823
C2-C4: 1.540
C4-C5: 1.548
C5-C6: 1.524
C6-O7: 1.418
O7-C8: 1.338
C8-F9: 1.317
C8-F10: 1.338
C8-F11: 1.342
C6-C2: 1.549

angle: value (degrees)
N1-C2-Cl3: 113.7
N1-C2-C4: 117.9
N1-C2-C6: 117.3
Cl3-C2-C4: 108.7
Cl3-C2-C6: 109.3
C4-C2-C6: 87.0
C2-C4-C5: 88.8
C4-C5-C6: 87.6
C5-C6-O7: 114.8
C5-C6-C2: 89.3
O7-C6-C2: 120.6
C6-O7-C8: 115.3
O7-C8-F9: 108.7
O7-C8-F10: 112.6

N[C@@]1(Cl)CC[C@H]1OC(F)(F)F:

bond: length (Å)
N1-C2: 1.412
C2-Cl3: 1.822
C2-C4: 1.539
C4-C5: 1.548
C5-C6: 1.527
C6-O7: 1.421
O7-C8: 1.340
C8-F9: 1.335
C8-F10: 1.340
C8-F11: 1.320
C6-C2: 1.545

angle: value (degrees)
N1-C2-Cl3: 114.1
N1-C2-C4: 112.0
N1-C2-C6: 112.0
Cl3-C2-C4: 114.2
Cl3-C2-C6: 114.2
C4-C2-C6: 87.7
C2-C4-C5: 87.9
C4-C5-C6: 88.0
C5-C6-O7: 113.8
C5-C6-C2: 88.4
O7-C6-C2: 118.8
C6-O7-C8: 116.3
O7-C8-F9: 112.9
O7-C8-F10: 112.2

NC1(Cl)CCCC1:

bond: length (Å)
N1-C2: 1.414
C2-Cl3: 1.870
C2-C4: 1.519
C4-C5: 1.534
C5-C6: 1.551
C6-C7: 1.534
C7-C2: 1.519

angle: value (degrees)
N1-C2-Cl3: 111.4
N1-C2-C4: 114.3
N1-C2-C7: 114.2
Cl3-C2-C4: 106.4
Cl3-C2-C7: 106.4
C4-C2-C7: 103.5
C2-C4-C5: 104.6
C4-C5-C6: 105.8
C5-C6-C7: 105.8
C6-C7-C2: 104.6

N[C@@]1(F)CCC[C@H](NO)C1:

bond: length (Å)
N1-C2: 1.420
C2-F3: 1.420
C2-C4: 1.517
C4-C5: 1.525
C5-C6: 1.526
C6-C7: 1.522
C7-N8: 1.461
N8-O9: 1.441
C7-C10: 1.527
C10-C2: 1.516

angle: value (degrees)
N1-C2-F3: 110.3
N1-C2-C4: 110.9
N1-C2-C10: 110.7
F3-C2-C4: 106.5
F3-C2-C10: 106.5
C4-C2-C10: 111.8
C2-C4-C5: 111.4
C4-C5-C6: 111.3
C5-C6-C7: 110.8
C6-C7-N8: 107.9
C6-C7-C10: 110.5
N8-C7-C10: 113.3
C7-N8-O9: 108.0
C7-C10-C2: 111.7

N[C@@]1(F)CCNC[C@@H]1C[C@@H]1CN[C@@H]2CC[C@@H]2C1:

bond: length (Å)
N1-C2: 1.418
C2-F3: 1.429
C2-C4: 1.518
C4-C5: 1.525
C5-N6: 1.457
N6-C7: 1.458
C7-C8: 1.533
C8-C9: 1.526
C9-C10: 1.533
C10-C11: 1.529
C11-N12: 1.458
N12-C13: 1.454
C13-C14: 1.542
C14-C15: 1.548
C15-C16: 1.549
C16-C17: 1.520
C8-C2: 1.529
C17-C10: 1.536
C16-C13: 1.546

angle: value (degrees)
N1-C2-F3: 110.1
N1-C2-C4: 110.5
N1-C2-C8: 112.0
F3-C2-C4: 105.7
F3-C2-C8: 106.6
C4-C2-C8: 111.7
C2-C4-C5: 111.1
C4-C5-N6: 113.1
C5-N6-C7: 111.5
N6-C7-C8: 114.8
C7-C8-C9: 112.1
C7-C8-C2: 109.6
C9-C8-C2: 111.9
C8-C9-C10: 115.5

N[C@@]1(F)CCNC[C@@H]1C[C@@H]1CN[C@H]2CC[C@H]2C1:

bond: length (Å)
N1-C2: 1.418
C2-F3: 1.429
C2-C4: 1.518
C4-C5: 1.518
C5-N6: 1.458
N6-C7: 1.458
C7-C8: 1.526
C8-C9: 1.528
C9-C10: 1.527
C10-C11: 1.523
C11-N12: 1.455
N12-C13: 1.455
C13-C14: 1.542
C14-C15: 1.547
C15-C16: 1.547
C16-C17: 1.518
C8-C2: 1.530
C17-C10: 1.528
C16-C13: 1.547

angle: value (degrees)
N1-C2-F3: 110.0
N1-C2-C4: 110.3
N1-C2-C8: 112.1
F3-C2-C4: 105.8
F3-C2-C8: 106.5
C4-C2-C8: 111.9
C2-C4-C5: 111.1
C4-C5-N6: 108.4
C5-N6-C7: 111.2
N6-C7-C8: 110.1
C7-C8-C9: 112.0
C7-C8-C2: 109.6
C9-C8-C2: 111.9
C8-C9-C10: 115.0